Computed positions (Å) and forces (kcal/mol/Å, ±0.2), distorted molecules. Atoms in the order of the SMILES, hydrogens last

# C=C(C)[C@@H](O)CC(=O)CS(C)(=O)=O

Energy above the relaxed shape: 3.3 kcal/mol

atom x y z Fx Fy Fz
C1 -1.572 -3.150 1.717 -0.5 -0.3 0.2
C2 -1.028 -1.934 1.710 -0.1 -0.3 -0.3
C3 -1.367 -0.890 2.733 -0.2 0.6 -0.1
C4 -0.010 -1.534 0.676 1.9 1.3 1.6
O5 0.383 -2.664 -0.077 0.0 0.2 -0.6
C6 -0.568 -0.454 -0.246 60.0 29.5 39.7
C7 0.443 0.053 -1.233 1.9 1.0 0.9
O8 1.555 -0.419 -1.358 0.0 0.2 -0.4
C9 0.035 1.243 -2.081 0.5 -0.8 0.1
S10 0.547 2.771 -1.304 0.1 -0.7 1.1
C11 2.303 2.744 -1.441 0.5 -0.1 0.0
O12 0.199 2.671 0.084 0.1 0.1 -0.4
O13 0.041 3.845 -2.100 -0.4 0.6 -0.4
H14 -1.296 -3.890 0.982 0.1 0.2 0.1
H15 -2.298 -3.421 2.472 0.3 0.1 -0.4
H16 -0.470 -0.552 3.254 0.1 0.1 0.0
H17 -1.825 -0.008 2.283 0.2 -0.3 0.1
H18 -2.061 -1.288 3.469 -0.1 -0.1 0.1
H19 0.860 -1.115 1.199 -0.2 -0.5 0.2
H20 1.115 -2.371 -0.628 -0.2 -0.3 0.3
H21 -0.933 0.413 0.309 1.6 0.2 0.6
H22 -1.350 -0.826 -0.762 -64.8 -31.0 -42.2
H23 0.496 1.195 -3.065 -0.2 0.2 0.0
H24 -1.045 1.344 -2.169 -0.4 0.1 -0.2
H25 2.576 2.815 -2.490 -0.1 -0.1 0.0
H26 2.648 3.621 -0.897 -0.1 0.1 0.0
H27 2.688 1.834 -0.992 -0.1 0.0 -0.1

Bond to hydrogen, length, relaxed length, force on H away from its neighbour:
C1–H14 1.079 1.079 -0.2
C1–H15 1.082 1.082 -0.5
C3–H16 1.091 1.091 0.1
C3–H17 1.091 1.091 -0.4
C3–H18 1.087 1.087 0.2
C4–H19 1.098 1.098 -0.3
O5–H20 0.962 0.962 -0.4
C6–H21 1.092 1.092 -0.1
C6–H22 1.008 1.096 83.3
C9–H23 1.088 1.088 -0.1
C9–H24 1.088 1.088 0.4
C11–H25 1.086 1.086 0.0
C11–H26 1.088 1.088 0.0
C11–H27 1.085 1.085 -0.1

# O=C[C@@H](/C=C\S)CCl

Energy above the relaxed shape: 100.2 kcal/mol

atom x y z Fx Fy Fz
O1 1.138 -2.599 -0.594 -11.3 114.4 116.4
C2 0.928 -1.591 0.252 -48.0 -74.5 -148.8
C3 -0.263 -0.575 0.016 16.2 -57.4 -16.2
C4 0.415 0.660 -0.281 18.4 148.2 -69.5
C5 0.577 1.864 0.418 -103.1 -283.6 89.3
S6 0.403 1.602 2.193 -64.8 -237.9 -91.2
C7 -1.202 -1.001 -1.096 -27.5 -84.7 40.9
Cl8 -2.620 0.090 -1.148 12.2 -6.8 -8.2
H9 1.490 -1.046 0.954 50.1 -17.6 32.1
H10 -0.792 -0.506 0.908 -22.2 4.0 44.2
H11 0.559 0.968 -1.387 -1.5 -31.3 32.4
H12 0.999 2.657 0.264 100.3 192.0 -66.5
H13 0.650 2.612 2.570 58.9 245.5 85.9
H14 -1.658 -2.221 -0.843 34.4 88.2 -20.2
H15 -0.586 -1.040 -1.974 -12.0 1.4 -20.5

Bond to hydrogen, length, relaxed length, force on H away from its neighbour:
C2–H9 1.052 1.103 39.1
C3–H10 1.039 1.097 49.5
C4–H11 1.157 1.083 -39.5
C5–H12 0.911 1.080 224.7
S6–H13 1.106 1.335 266.6
C7–H14 1.327 1.084 -96.8
C7–H15 1.073 1.086 9.8